Computed bond lengths and angles of CS(=O)(=O)[C@@]1(N)[C@@H](OC(F)(F)F)CCC[C@@H]1[N+](=O)[O-] (gas phase, atoms numbered as in the SMILES, hydrogens last):

bond: length (Å)
C1-S2: 1.766
S2=O3: 1.437
S2=O4: 1.436
S2-C5: 1.856
C5-N6: 1.437
C5-C7: 1.535
C7-O8: 1.446
O8-C9: 1.343
C9-F10: 1.324
C9-F11: 1.329
C9-F12: 1.337
C7-C13: 1.521
C13-C14: 1.524
C14-C15: 1.525
C15-C16: 1.524
C16-N17: 1.505
N17=O18: 1.221
N17-O19: 1.220
C16-C5: 1.534
C1-H20: 1.087
C1-H21: 1.083
C1-H22: 1.089
N6-H23: 1.013
N6-H24: 1.014
C7-H25: 1.089
C13-H26: 1.089
C13-H27: 1.088
C14-H28: 1.089
C14-H29: 1.092
C15-H30: 1.088
C15-H31: 1.090
C16-H32: 1.086

angle: value (degrees)
C1-S2-O3: 109.1
C1-S2-O4: 106.9
C1-S2-C5: 110.8
O3-S2-O4: 119.9
O3-S2-C5: 105.2
O4-S2-C5: 104.8
S2-C5-N6: 106.1
S2-C5-C7: 110.2
S2-C5-C16: 112.3
N6-C5-C7: 107.3
N6-C5-C16: 112.4
C7-C5-C16: 108.3
C5-C7-O8: 105.1
C5-C7-C13: 111.3